Vibrations, calculated (gas phase, harmonic)

**CC[C@@](N)(C#N)B(O)O, C4H9BN2O2**

Frequencies (harmonic, cm-1): 63, 94, 121, 159, 178, 251, 265, 284, 322, 360, 422, 456, 537, 568, 603, 646, 697, 753, 796, 900, 921, 986, 1018, 1067, 1076, 1094, 1150, 1184, 1286, 1306, 1355, 1411, 1432, 1475, 1500, 1509, 1517, 1663, 2273, 3025, 3053, 3079, 3130, 3137, 3487, 3570, 3739, 3852
Zero-point energy: 91.2 kcal/mol
Entropy at 298.15 K (vibrations below 60 cm^-1 counted as 60): 410.0 J/(mol K)
Rotational constants (GHz): 1.793, 1.357, 1.288

**CC(C)CNS(=O)(=O)c1cccc(CN)c1, C11H18N2O2S**

Frequencies (harmonic, cm-1): 17, 29, 39, 43, 79, 122, 140, 166, 175, 214, 224, 252, 259, 275, 296, 296, 337, 366, 404, 419, 434, 463, 498, 507, 568, 592, 623, 636, 707, 714, 810, 840, 845, 862, 889, 925, 935, 938, 951, 971, 986, 995, 1010, 1015, 1080, 1104, 1104, 1123, 1163, 1178, 1179, 1184, 1199, 1210, 1246, 1274, 1290, 1333, 1337, 1342, 1379, 1392, 1403, 1411, 1418, 1426, 1454, 1467, 1495, 1496, 1510, 1511, 1515, 1518, 1520, 1626, 1647, 1661, 3001, 3002, 3006, 3030, 3035, 3061, 3093, 3103, 3108, 3117, 3131, 3186, 3190, 3206, 3214, 3506, 3556, 3596
Zero-point energy: 180.4 kcal/mol
Entropy at 298.15 K (vibrations below 60 cm^-1 counted as 60): 552.6 J/(mol K)
Rotational constants (GHz): 0.727, 0.257, 0.230